Calculated bond lengths and angles (gas phase, atoms numbered as in the SMILES, hydrogens last)

C[P@](CF)c1cc(S(=O)(=O)N[C@H]2C[C@@H]3CCC[C@H]3CN2)c(N)s1

bond	length (Å)
C1-P2	1.836
P2-C3	1.840
C3-F4	1.395
P2-C5	1.800
C5:C6	1.367
C6:C7	1.423
C7-S8	1.737
S8=O9	1.433
S8=O10	1.428
S8-N11	1.629
N11-C12	1.492
C12-C13	1.529
C13-C14	1.517
C14-C15	1.524
C15-C16	1.550
C16-C17	1.551
C17-C18	1.523
C18-C19	1.512
C19-N20	1.466
C7:C21	1.380
C21-N22	1.373
C21:S23	1.722
S23:C5	1.745
N20-C12	1.441
C18-C14	1.524

angle	value (degrees)
C1-P2-C3	98.7
C1-P2-C5	101.9
C3-P2-C5	101.3
P2-C3-F4	113.6
P2-C5-C6	124.1
P2-C5-S23	125.8
C6-C5-S23	110.1
C5-C6-C7	113.7
C6-C7-S8	124.4
C6-C7-C21	112.9
S8-C7-C21	122.7
C7-S8-O9	107.4
C7-S8-O10	107.3
C7-S8-N11	107.2

C[P@](CF)c1cc(S(=O)(=O)N[C@@H]2C[C@H]3CCC[C@H]3CN2)c(N)s1

bond	length (Å)
C1-P2	1.831
P2-C3	1.845
C3-F4	1.392
P2-C5	1.808
C5:C6	1.363
C6:C7	1.426
C7-S8	1.739
S8=O9	1.425
S8=O10	1.434
S8-N11	1.630
N11-C12	1.458
C12-C13	1.521
C13-C14	1.525
C14-C15	1.541
C15-C16	1.546
C16-C17	1.542
C17-C18	1.528
C18-C19	1.524
C19-N20	1.461
C7:C21	1.381
C21-N22	1.373
C21:S23	1.725
S23:C5	1.739
N20-C12	1.452
C18-C14	1.535

angle	value (degrees)
C1-P2-C3	99.1
C1-P2-C5	100.7
C3-P2-C5	99.1
P2-C3-F4	113.7
P2-C5-C6	131.2
P2-C5-S23	118.5
C6-C5-S23	110.3
C5-C6-C7	113.5
C6-C7-S8	122.3
C6-C7-C21	113.2
S8-C7-C21	124.3
C7-S8-O9	109.2
C7-S8-O10	106.3
C7-S8-N11	106.3

C[P@](CF)c1ccccc1C[C@@H](O)F

bond	length (Å)
C1-P2	1.835
P2-C3	1.841
C3-F4	1.396
P2-C5	1.838
C5:C6	1.400
C6:C7	1.389
C7:C8	1.389
C8:C9	1.389
C9:C10	1.399
C10-C11	1.506
C11-C12	1.522
C12-O13	1.372
C12-F14	1.395
C10:C5	1.408

angle	value (degrees)
C1-P2-C3	98.9
C1-P2-C5	101.9
C3-P2-C5	100.8
P2-C3-F4	113.8
P2-C5-C6	121.3
P2-C5-C10	120.1
C6-C5-C10	118.6
C5-C6-C7	121.6
C6-C7-C8	119.7
C7-C8-C9	119.5
C8-C9-C10	121.5
C9-C10-C11	117.8
C9-C10-C5	119.2
C11-C10-C5	123.0